# Computed bond dissociation enthalpies (isolated molecules, 298.15 K, ±0.5 kcal/mol)

## C=CCCC(C(=O)O)c1ccc([N+](=O)[O-])cc1

bond,radicals formed,bond dissociation enthalpy (kcal/mol)
C-C,vinyl radical ([CH]=C) + [CH2]CC(C(=O)O)c1ccc([N+](=O)[O-])cc1,101.4
C-C,allyl radical ([CH2]C=C) + [CH2]C(C(=O)O)c1ccc([N+](=O)[O-])cc1,76.9
C-C,[CH2]CC=C + O=C(O)[CH]c1ccc([N+](=O)[O-])cc1,75.0
C-C,C=CCC[CH]c1ccc([N+](=O)[O-])cc1 + O=[C]O,79.1
C-O,C=CCCC([C]=O)c1ccc([N+](=O)[O-])cc1 + hydroxyl radical ([OH]),109.6
C-C,C=CCC[CH]C(=O)O + O=[N+]([O-])c1cc[c]cc1,96.8
C-H,[CH]=CCCC(C(=O)O)c1ccc([N+](=O)[O-])cc1 + hydrogen atom ([H]),111.3
C-H,C=[C]CCC(C(=O)O)c1ccc([N+](=O)[O-])cc1 + hydrogen atom ([H]),107.9
C-H,C=C[CH]CC(C(=O)O)c1ccc([N+](=O)[O-])cc1 + hydrogen atom ([H]),85.9
C-H,C=CC[CH]C(C(=O)O)c1ccc([N+](=O)[O-])cc1 + hydrogen atom ([H]),99.9
C-H,C=CCC[C](C(=O)O)c1ccc([N+](=O)[O-])cc1 + hydrogen atom ([H]),87.1
O-H,C=CCCC(C([O])=O)c1ccc([N+](=O)[O-])cc1 + hydrogen atom ([H]),110.1
C-H,C=CCCC(C(=O)O)c1[c]cc([N+](=O)[O-])cc1 + hydrogen atom ([H]),113.9
C-H,C=CCCC(C(=O)O)c1c[c]c([N+](=O)[O-])cc1 + hydrogen atom ([H]),115.5
C-N,C=CCCC(C(=O)O)c1cc[c]cc1 + O=[N+][O-],73.8

## CC#CC(CN)C(=O)O

bond,radicals formed,bond dissociation enthalpy (kcal/mol)
C-C,methyl radical ([CH3]) + [C]#CC(CN)C(=O)O,124.9
C-C,[C]#CC + NC[CH]C(=O)O,116.6
C-C,CC#C[CH]C(=O)O + [CH2]N,67.6
C-N,[CH2]C(C#CC)C(=O)O + amino radical ([NH2]),89.3
C-C,CC#C[CH]CN + O=[C]O,80.0
C-O,CC#CC([C]=O)CN + hydroxyl radical ([OH]),109.2
C-H,[CH2]C#CC(CN)C(=O)O + hydrogen atom ([H]),90.3
C-H,CC#C[C](CN)C(=O)O + hydrogen atom ([H]),82.4
C-H,CC#CC([CH]N)C(=O)O + hydrogen atom ([H]),93.7
N-H,CC#CC(C[NH])C(=O)O + hydrogen atom ([H]),101.0
O-H,CC#CC(CN)C([O])=O + hydrogen atom ([H]),109.2

## CC#CC(CS(C)(=O)=O)C(=O)O

bond,radicals formed,bond dissociation enthalpy (kcal/mol)
C-C,methyl radical ([CH3]) + [C]#CC(CS(C)(=O)=O)C(=O)O,127.0
C-C,[C]#CC + CS(=O)(=O)C[CH]C(=O)O,114.1
C-C,CC#C[CH]C(=O)O + [CH2]S(C)(=O)=O,75.8
C-S,[CH2]C(C#CC)C(=O)O + C[S](=O)=O,73.6
C-S,CC#CC(C[S](=O)=O)C(=O)O + methyl radical ([CH3]),72.2
C-C,CC#C[CH]CS(C)(=O)=O + O=[C]O,78.0
C-O,CC#CC([C]=O)CS(C)(=O)=O + hydroxyl radical ([OH]),110.0
C-H,[CH2]C#CC(CS(C)(=O)=O)C(=O)O + hydrogen atom ([H]),91.6
C-H,CC#C[C](CS(C)(=O)=O)C(=O)O + hydrogen atom ([H]),80.6
C-H,CC#CC([CH]S(C)(=O)=O)C(=O)O + hydrogen atom ([H]),101.7
C-H,[CH2]S(=O)(=O)CC(C#CC)C(=O)O + hydrogen atom ([H]),104.5
O-H,CC#CC(CS(C)(=O)=O)C([O])=O + hydrogen atom ([H]),111.9